# Electron affinities of radicals, calculated (isolated molecules, 298.15 K, from a machine-learned potential, ±0.5 kcal/mol)

radical                  anion                     electron affinity (kcal/mol)
C=CC=C[O]                C=CC=C[O-]                44.0
[CH2]S(=O)(=O)C=CC=C     C=CC=CS([CH2-])(=O)=O     55.4
CC#CC=CC=C[NH]           CC#CC=CC=C[NH-]           37.8
[CH2]C(=O)C=CC=CC=O      [CH2-]C(=O)C=CC=CC=O      60.0
[CH2]C(=O)C=CC=CCC(C)=O  [CH2-]C(=O)C=CC=CCC(C)=O  53.8
CC(=O)[CH]C=CC=CC(C)=O   CC(=O)C=CC=C[CH-]C(C)=O   56.1
[CH2]C(=O)CC=CC=CC(C)=O  [CH2-]C(=O)CC=CC=CC(C)=O  54.9
[CH2]C(=O)C=CC=CN        [CH2-]C(=O)C=CC=CN        44.7
CC(=O)C=CC=C[NH]         CC(=O)C=CC=C[NH-]         53.2
[CH2]C(=O)NC=CC=CN       [CH2-]C(=O)NC=CC=CN       45.0
CC(=O)[N]C=CC=CN         CC(=O)[N-]C=CC=CN         47.6
CC(=O)NC=CC=C[NH]        CC(=O)NC=CC=C[NH-]        37.3